Computed electron affinities of radicals (gas phase, 298.15 K, ±0.5 kcal/mol)

radical: anion; electron affinity (kcal/mol)
O=CN1CC([N+](=O)[O-])[CH]C1=O: O=CN1CC([N+](=O)[O-])[CH-]C1=O; 72.9
[CH2]C(=O)CC1=CC(=O)OC1=O: [CH2-]C(=O)CC1=CC(=O)OC1=O; 61.2
CC(=O)[CH]C1=CC(=O)OC1=O: CC(=O)[CH-]C1=CC(=O)OC1=O; 75.5
[CH2]C(=O)NC1=CC(=O)OC1=O: [CH2-]C(=O)NC1=CC(=O)OC1=O; 64.7
CC(=O)[N]C1=CC(=O)OC1=O: CC(=O)[N-]C1=CC(=O)OC1=O; 90.5
[CH2]C(=O)OC1=CC(=O)OC1=O: [CH2-]C(=O)OC1=CC(=O)OC1=O; 70.7
[CH2]S(=O)C1=CC(=O)OC1=O: [CH2-]S(=O)C1=CC(=O)OC1=O; 64.9